Conformers, calculated (isolated molecules, atoms numbered as in the SMILES, hydrogens last, ±0.4 kJ/mol):

COCCN(C)C[Si](C)(C)c1ccc2cccc(Br)c2c1:

{"conformer": "1", "shape": "C1-O2-C3-C4 -173°; O2-C3-C4-N5 177°; C3-C4-N5-C6 84°; C4-N5-C7-Si8 87°; N5-C7-Si8-C9 66°", "relative_energy_kj_per_mol": 0.0}
{"conformer": "2", "shape": "C1-O2-C3-C4 179°; O2-C3-C4-N5 -71°; C3-C4-N5-C6 -156°; C4-N5-C7-Si8 -138°; N5-C7-Si8-C9 55°", "relative_energy_kj_per_mol": 5.2}
{"conformer": "3", "shape": "C1-O2-C3-C4 74°; O2-C3-C4-N5 174°; C3-C4-N5-C6 -80°; C4-N5-C7-Si8 -89°; N5-C7-Si8-C9 -72°", "relative_energy_kj_per_mol": 5.4}
{"conformer": "4", "shape": "C1-O2-C3-C4 180°; O2-C3-C4-N5 59°; C3-C4-N5-C6 -168°; C4-N5-C7-Si8 -169°; N5-C7-Si8-C9 -80°", "relative_energy_kj_per_mol": 8.7}
{"conformer": "5", "shape": "C1-O2-C3-C4 -179°; O2-C3-C4-N5 180°; C3-C4-N5-C6 -159°; C4-N5-C7-Si8 -168°; N5-C7-Si8-C9 158°", "relative_energy_kj_per_mol": 8.8}

CC(=O)C[C@H]1C(=O)NC(=O)[C@H]1C:

{"conformer": "1", "shape": "C1-C2-C4-C5 178°; C2-C4-C5-C6 169°", "relative_energy_kj_per_mol": 0.0}
{"conformer": "2", "shape": "C1-C2-C4-C5 172°; C2-C4-C5-C6 -51°", "relative_energy_kj_per_mol": 3.1}
{"conformer": "3", "shape": "C1-C2-C4-C5 -135°; C2-C4-C5-C6 73°", "relative_energy_kj_per_mol": 5.5}
{"conformer": "4", "shape": "C1-C2-C4-C5 -89°; C2-C4-C5-C6 164°", "relative_energy_kj_per_mol": 10.0}

CC(=O)C[C@H]1C(=O)NC(=O)[C@@H]1C:

{"conformer": "1", "shape": "C1-C2-C4-C5 175°; C2-C4-C5-C6 -56°", "relative_energy_kj_per_mol": 0.0}
{"conformer": "2", "shape": "C1-C2-C4-C5 178°; C2-C4-C5-C6 173°", "relative_energy_kj_per_mol": 2.0}
{"conformer": "3", "shape": "C1-C2-C4-C5 -89°; C2-C4-C5-C6 176°", "relative_energy_kj_per_mol": 8.5}

C/N=C(\O)COC:

{"conformer": "1", "shape": "N2-C3-O4-H11 -175°; N2-C3-C5-O6 151°; C3-C5-O6-C7 -77°; hydrogen bond O4-H···O6 2.07 Å", "relative_energy_kj_per_mol": 0.0}
{"conformer": "2", "shape": "N2-C3-O4-H11 173°; N2-C3-C5-O6 -150°; C3-C5-O6-C7 76°; hydrogen bond O4-H···O6 2.07 Å", "relative_energy_kj_per_mol": 0.0}
{"conformer": "3", "shape": "N2-C3-O4-H11 180°; N2-C3-C5-O6 -179°; C3-C5-O6-C7 -180°; hydrogen bond O4-H···O6 1.91 Å", "relative_energy_kj_per_mol": 1.4}
{"conformer": "4", "shape": "N2-C3-O4-H11 1°; N2-C3-C5-O6 -128°; C3-C5-O6-C7 65°", "relative_energy_kj_per_mol": 15.3}
{"conformer": "5", "shape": "N2-C3-O4-H11 -3°; N2-C3-C5-O6 119°; C3-C5-O6-C7 179°", "relative_energy_kj_per_mol": 18.5}